Conformers (calculated, gas phase, atoms numbered as in the SMILES, hydrogens last, machine-learned potential, ±0.004 eV)

**CNC(=S)NCCl**

conformer,shape,relative energy (eV)
1,C1-N2-C3-S4 -2°; N2-C3-N5-C6 6°; C3-N5-C6-Cl7 -75°,0.000
2,C1-N2-C3-S4 -177°; N2-C3-N5-C6 177°; C3-N5-C6-Cl7 175°,0.132
3,C1-N2-C3-S4 -5°; N2-C3-N5-C6 172°; C3-N5-C6-Cl7 179°,0.142
4,C1-N2-C3-S4 5°; N2-C3-N5-C6 -19°; C3-N5-C6-Cl7 -171°,0.261

**CO[C@H]1C[C@H](OC(F)(F)F)[C@H]2C[C@H](C(=O)O)S[C@@H]2[C@H]1Cl**

conformer,shape,relative energy (eV)
1,C1-O2-C3-C4 89°; C4-C5-O6-C7 107°; C5-O6-C7-F8 -58°; C12-C13-C14-O15 -14°; C13-C14-O16-H32 177°; O2 on C3 axial; O6 on C5 equatorial; C12 on C11 equatorial; S17 on C18 equatorial; Cl20 on C19 equatorial,0.000
2,C1-O2-C3-C4 123°; C4-C5-O6-C7 109°; C5-O6-C7-F8 -58°; C12-C13-C14-O15 -15°; C13-C14-O16-H32 177°; O2 on C3 axial; O6 on C5 equatorial; C12 on C11 equatorial; S17 on C18 equatorial; Cl20 on C19 equatorial,0.004
3,C1-O2-C3-C4 115°; C4-C5-O6-C7 108°; C5-O6-C7-F8 -58°; C12-C13-C14-O15 -15°; C13-C14-O16-H32 177°; O2 on C3 axial; O6 on C5 equatorial; C12 on C11 equatorial; S17 on C18 equatorial; Cl20 on C19 equatorial,0.004

**O=C(C[N+](=O)[O-])c1cccc([N+](=O)[O-])c1**

conformer,shape,relative energy (eV)
1,O1-C2-C3-N4 0°; C2-C3-N4-O5 -89°; O1-C2-C7-C8 -1°; C10-C11-N12-O13 179°,0.000
2,O1-C2-C3-N4 -125°; C2-C3-N4-O5 -140°; O1-C2-C7-C8 13°; C10-C11-N12-O13 -178°,0.014
3,O1-C2-C3-N4 -127°; C2-C3-N4-O5 -136°; O1-C2-C7-C8 -167°; C10-C11-N12-O13 1°,0.020

**C#CC[C@H](/C=C\Cc1ccccc1)OC=C**

conformer,shape,relative energy (eV)
1,C2-C3-C4-C5 -67°; C3-C4-C5-C6 99°; C5-C6-C7-C8 117°; C6-C7-C8-C9 69°; C3-C4-O14-C15 -165°,0.000
2,C2-C3-C4-C5 -64°; C3-C4-C5-C6 114°; C5-C6-C7-C8 -128°; C6-C7-C8-C9 -72°; C3-C4-O14-C15 -163°,0.012
3,C2-C3-C4-C5 -74°; C3-C4-C5-C6 104°; C5-C6-C7-C8 113°; C6-C7-C8-C9 -61°; C3-C4-O14-C15 -81°,0.022
4,C2-C3-C4-C5 -74°; C3-C4-C5-C6 101°; C5-C6-C7-C8 122°; C6-C7-C8-C9 111°; C3-C4-O14-C15 -80°,0.024
5,C2-C3-C4-C5 -173°; C3-C4-C5-C6 73°; C5-C6-C7-C8 38°; C6-C7-C8-C9 61°; C3-C4-O14-C15 -165°,0.054

**CC(=O)CN(C(=O)O)c1ccc(Cl)cc1**

conformer,shape,relative energy (eV)
1,C1-C2-C4-N5 156°; C2-C4-N5-C6 -68°; C4-N5-C6-O7 -5°; N5-C6-O8-H21 -178°; C4-N5-C9-C10 -52°,0.000
2,C1-C2-C4-N5 171°; C2-C4-N5-C6 -75°; C4-N5-C6-O7 -7°; N5-C6-O8-H21 179°; C4-N5-C9-C10 -99°,0.010
3,C1-C2-C4-N5 168°; C2-C4-N5-C6 -71°; C4-N5-C6-O7 175°; N5-C6-O8-H21 179°; C4-N5-C9-C10 141°,0.045
4,C1-C2-C4-N5 29°; C2-C4-N5-C6 -87°; C4-N5-C6-O7 -4°; N5-C6-O8-H21 -179°; C4-N5-C9-C10 -39°,0.049
5,C1-C2-C4-N5 23°; C2-C4-N5-C6 -88°; C4-N5-C6-O7 174°; N5-C6-O8-H21 -179°; C4-N5-C9-C10 153°,0.063

**OCCc1ccno1**

conformer,shape,relative energy (eV)
1,H9-O1-C2-C3 58°; O1-C2-C3-C4 -71°; C2-C3-C4-C5 -121°,0.000
2,H9-O1-C2-C3 178°; O1-C2-C3-C4 179°; C2-C3-C4-C5 -112°,0.042
3,H9-O1-C2-C3 -171°; O1-C2-C3-C4 68°; C2-C3-C4-C5 -82°,0.048
4,H9-O1-C2-C3 -65°; O1-C2-C3-C4 -62°; C2-C3-C4-C5 18°,0.051
5,H9-O1-C2-C3 -69°; O1-C2-C3-C4 -178°; C2-C3-C4-C5 -108°,0.064